Isomers (computed, gas phase, 298.15 K, ±0.2 kcal/mol):

C5H9ClOS:

isomer: ΔH relative to the lowest isomer listed (kcal/mol)
C=C[C@H](Cl)C[S@@](C)=O: 0.0
C=C[C@H](Cl)C[S@](C)=O: 0.2

C8H12O3:

C=CCCC(=O)[C@H](O)[C@H]1CO1: 0.0
C=CCCC(=O)[C@H](O)[C@@H]1CO1: 0.4